Electron affinities of radicals, calculated (isolated molecules, 298.15 K, ±0.5 kcal/mol)

| radical | anion | electron affinity (kcal/mol) |
| --- | --- | --- |
| CCCC([O])CCN | CCCC([O-])CCN | 53.3 |
| CCCC(O)C[S] | CCCC(O)C[S-] | 56.5 |
| CN(C)CC([O])CBr | CN(C)CC([O-])CBr | 58.5 |
| CN(C)CC([O])CC#N | CN(C)CC([O-])CC#N | 58.8 |
| CN(C)CC(O)[CH]C#N | CN(C)CC(O)[CH-]C#N | 41.7 |
| CN(C)CC([O])CCN | CN(C)CC([O-])CCN | 52.4 |
| CN(C)CC(O)CC[NH] | CN(C)CC(O)CC[NH-] | 18.1 |
| COC(=O)[CH]C(O)CF | COC(=O)[CH-]C(O)CF | 52.2 |
| COC(=O)CC([O])CF | COC(=O)CC([O-])CF | 59.1 |